Distorted molecules, calculated positions (Å), displacements from the relaxed shape (Å), forces (eV/Å, ±0.009) and work on the way back, half of force times distance (eV). Atoms in the order of the SMILES, hydrogens last

C[S@@](=O)[C@@H]1C[C@H]1F:

14
positions, displacements, forces, work
C -2.122 0.111 -0.314 0.000 0.000 0.000 -0.038 -0.094 0.018 0.000
S -0.998 -0.422 0.978 0.000 0.000 0.000 0.026 0.558 0.054 0.000
O -0.665 -1.839 0.690 0.000 0.000 0.000 0.201 0.240 -0.109 0.000
C 0.402 0.610 0.422 -0.006 0.086 0.010 0.853 -6.139 -0.798 0.271
C 1.215 -0.008 -0.753 0.000 0.000 0.000 -0.143 0.759 0.565 0.000
C 1.748 -0.084 0.630 0.000 0.000 0.000 -0.680 0.895 -0.175 0.000
F 2.756 0.766 0.976 0.000 0.000 0.000 0.232 -0.085 -0.055 0.000
H -3.056 -0.425 -0.164 0.000 0.000 0.000 -0.008 0.009 -0.020 0.000
H -2.287 1.184 -0.228 0.000 0.000 0.000 0.013 0.000 0.005 0.000
H -1.685 -0.147 -1.276 0.000 0.000 0.000 -0.002 0.017 -0.006 0.000
H 0.325 1.595 0.540 0.000 0.000 0.000 -0.217 3.793 0.421 0.000
H 0.892 -0.941 -1.192 0.000 0.000 0.000 -0.206 0.054 0.056 0.000
H 1.644 0.728 -1.415 0.000 0.000 0.000 0.122 -0.072 -0.029 0.000
H 1.821 -1.046 1.114 0.000 0.000 0.000 -0.155 0.065 0.075 0.000

Sum of the work: 0.271 eV. Energy above the relaxed shape: 0.258 eV

CC#CCOC(=O)/C=C\c1cccs1:

24
positions, displacements, forces, work
C -6.072 1.090 -0.091 -0.034 0.034 0.014 1.159 -2.220 -2.997 0.078
C -4.707 0.428 -0.078 -0.007 -0.046 -0.003 -4.321 2.290 -0.044 0.037
C -3.610 0.006 -0.061 -0.018 0.006 -0.007 4.111 -1.365 0.224 0.042
C -2.239 -0.568 -0.006 0.026 0.027 0.028 -0.869 -2.350 -1.054 0.058
O -1.271 0.424 0.062 0.027 -0.043 0.036 -1.571 3.166 -0.416 0.097
C -0.027 0.101 0.010 -0.010 0.059 -0.020 2.153 -6.154 0.749 0.200
O 0.256 -1.147 0.051 -0.023 -0.018 0.065 -0.023 3.071 -0.470 0.043
C 0.901 1.184 0.058 0.023 -0.020 -0.039 1.235 2.872 0.164 0.018
C 2.319 1.259 0.091 0.092 0.029 -0.024 -5.843 0.558 -0.088 0.260
C 3.164 0.182 0.035 -0.080 -0.018 -0.038 4.747 0.551 0.357 0.202
C 3.195 -1.173 0.031 -0.018 0.005 0.017 1.182 0.393 -0.047 0.010
C 4.519 -1.730 0.058 0.015 0.024 0.070 -1.402 -1.146 -0.652 0.047
C 5.530 -0.855 0.018 0.024 -0.034 -0.010 1.666 2.421 0.636 0.024
S 4.925 0.824 0.103 0.042 0.063 0.005 -0.910 -2.289 -0.332 0.092
H -6.489 1.068 0.850 0.001 0.030 -0.034 -0.960 -0.181 2.058 0.038
H -6.737 0.493 -0.822 -0.057 -0.010 -0.036 0.920 1.066 1.193 0.053
H -6.021 2.113 -0.416 -0.028 0.024 0.028 0.209 0.316 -0.279 0.003
H -2.060 -1.222 -0.955 0.025 -0.031 -0.027 -0.245 1.027 1.729 0.042
H -2.102 -1.204 0.890 0.032 0.041 0.060 -0.315 0.063 -0.613 0.022
H 0.307 2.141 0.134 -0.057 -0.012 -0.002 1.124 -0.845 -0.132 0.027
H 2.662 2.280 0.182 0.019 0.049 0.013 0.412 -0.193 -0.066 0.001
H 2.289 -1.690 -0.025 -0.002 0.042 -0.013 -1.013 -0.994 0.036 0.020
H 4.637 -2.801 -0.034 -0.049 0.015 0.024 0.207 0.019 0.206 0.002
H 6.650 -0.993 0.059 0.081 -0.005 0.039 -1.656 -0.075 -0.164 0.070

Sum of the work: 1.487 eV. Energy above the relaxed shape: 1.535 eV

CP(C)[C@@H](CC(=O)O)c1ccccc1:

29
positions, displacements, forces, work
C -0.022 -3.210 -0.978 0.064 -0.002 0.136 -2.121 2.657 -12.497 0.920
P -0.734 -1.426 -1.194 -0.004 0.071 0.126 -1.422 -3.723 -2.699 0.299
C -2.236 -1.666 -0.201 -0.013 -0.030 0.061 -0.288 2.047 -1.626 0.078
C 0.307 -0.606 -0.140 -0.071 0.001 -0.025 4.111 1.005 4.694 0.204
C 1.785 -0.408 -0.817 -0.001 0.065 -0.126 -1.979 -1.185 8.071 0.546
C 2.799 0.085 0.284 0.040 0.032 -0.047 -2.539 -2.087 -3.242 0.008
O 2.712 -0.125 1.429 0.045 -0.038 -0.093 -0.861 -0.531 3.664 0.180
O 3.847 0.631 -0.220 0.050 -0.060 0.027 1.369 1.287 -2.381 0.037
C -0.202 0.710 0.379 0.013 -0.026 0.150 1.371 -0.010 -10.121 0.750
C -0.443 0.990 1.561 0.095 -0.059 0.013 -3.649 3.514 8.681 0.221
C -1.274 2.343 1.941 -0.170 0.065 0.071 2.677 -1.878 -0.382 0.302
C -1.337 3.284 0.953 0.017 0.071 0.080 -0.864 -2.179 -3.082 0.208
C -1.014 2.852 -0.635 0.018 -0.062 -0.189 1.416 -2.724 8.434 0.700
C -0.428 1.670 -0.848 0.039 -0.014 -0.082 -2.644 5.786 17.834 0.823
H -0.945 -3.857 -1.678 -0.160 0.041 -0.092 2.897 1.598 2.202 0.300
H 0.945 -3.270 -1.642 0.071 0.052 -0.028 -1.785 -0.232 1.592 0.092
H 0.020 -3.530 -0.108 0.000 -0.051 -0.047 0.580 -2.927 8.030 0.114
H -2.578 -0.596 -0.169 0.104 0.060 -0.025 -0.465 -1.135 0.335 0.062
H -2.038 -2.029 0.753 -0.055 0.009 0.029 0.294 -0.550 1.765 -0.015
H -2.932 -2.321 -0.726 0.010 -0.026 0.022 -0.017 0.307 0.003 0.004
H 0.408 -1.269 0.875 -0.029 -0.065 0.076 0.372 1.276 -2.285 0.134
H 1.897 0.120 -1.605 0.095 -0.054 -0.038 -0.157 4.323 -5.224 0.025
H 2.037 -1.332 -1.137 -0.135 0.114 -0.127 1.340 -3.269 -0.543 0.242
H 4.345 0.867 0.542 -0.035 -0.098 0.069 1.199 0.473 0.932 0.012
H -0.251 0.245 2.384 0.079 -0.082 0.056 -0.285 1.000 -0.891 0.077
H -1.578 2.459 3.029 -0.232 -0.045 0.130 0.306 0.007 -1.700 0.146
H -2.031 4.124 0.967 -0.236 -0.045 -0.153 0.544 0.144 0.465 0.103
H -1.350 3.576 -1.174 -0.125 -0.059 0.054 -1.596 3.869 -4.127 0.126
H -0.343 1.335 -1.617 -0.110 -0.119 0.181 2.197 -6.864 -15.898 1.151

Sum of the work: 7.850 eV. Energy above the relaxed shape: 7.881 eV

CC#CCS(N)(=O)=O:

15
positions, displacements, forces, work
C -0.687 -0.804 2.723 -0.129 -0.039 -0.171 3.857 1.156 5.062 0.704
C -0.039 -0.108 1.699 0.000 0.000 0.000 -0.003 0.521 -1.993 0.000
C 0.396 0.434 0.715 0.000 0.000 0.000 0.128 0.128 -0.091 0.000
C 0.899 1.063 -0.493 0.000 0.000 0.000 0.092 0.023 0.061 0.000
S 0.603 0.075 -1.952 0.000 0.000 0.000 0.006 -0.029 0.026 0.000
N -1.029 -0.062 -1.968 0.000 0.000 0.000 -0.029 -0.017 -0.009 0.000
O 1.177 -1.211 -1.734 0.000 0.000 0.000 -0.012 0.012 0.000 0.000
O 0.969 0.884 -3.070 0.000 0.000 0.000 0.006 0.012 -0.011 0.000
H -1.557 -0.404 3.128 0.000 0.000 0.000 -1.815 0.495 -0.005 0.000
H 0.086 -0.570 3.749 0.000 0.000 0.000 -1.926 -0.607 -2.452 0.000
H -0.607 -1.841 2.744 0.000 0.000 0.000 -0.327 -1.719 -0.594 0.000
H 1.982 1.191 -0.469 0.000 0.000 0.000 0.003 0.012 -0.022 0.000
H 0.432 2.027 -0.682 0.000 0.000 0.000 -0.002 -0.003 0.020 0.000
H -1.338 -0.992 -1.723 0.000 0.000 0.000 0.006 0.023 -0.009 0.000
H -1.415 0.276 -2.837 0.000 0.000 0.000 0.015 -0.009 0.014 0.000

Sum of the work: 0.704 eV. Energy above the relaxed shape: 0.866 eV

C=C/C=C(\C(=O)C(C)C)[Si](C)(C)C:

33
positions, displacements, forces, work
C 0.948 -3.005 -2.451 0.000 0.000 0.000 0.191 0.022 0.473 0.000
C 0.327 -1.960 -1.890 0.000 0.000 0.000 -1.564 0.501 -2.896 0.000
C 0.451 -1.413 -0.630 -0.137 0.130 -0.110 6.718 -7.278 3.007 1.099
C 0.029 -0.500 0.132 0.000 0.000 0.000 -2.664 4.496 1.552 0.000
C -0.921 0.434 -0.538 0.000 0.000 0.000 -0.427 0.757 0.484 0.000
O -1.996 0.683 -0.019 0.000 0.000 0.000 -0.100 0.024 -0.094 0.000
C -0.480 1.181 -1.790 0.000 0.000 0.000 -0.023 -0.046 -0.043 0.000
C 0.025 2.555 -1.341 0.000 0.000 0.000 -0.006 0.003 -0.014 0.000
C -1.630 1.317 -2.776 0.000 0.000 0.000 0.006 0.010 -0.033 0.000
Si 0.276 -0.248 1.982 0.000 0.000 0.000 0.150 -0.188 0.093 0.000
C 0.523 1.572 2.313 0.000 0.000 0.000 -0.059 0.002 -0.083 0.000
C 1.793 -1.204 2.510 0.000 0.000 0.000 -0.029 0.005 -0.015 0.000
C -1.225 -0.866 2.896 0.000 0.000 0.000 -0.013 0.026 -0.041 0.000
H 1.685 -3.575 -1.898 0.000 0.000 0.000 -0.004 0.033 0.035 0.000
H 0.736 -3.314 -3.463 0.000 0.000 0.000 -0.064 0.072 0.022 0.000
H -0.417 -1.419 -2.461 0.000 0.000 0.000 -0.135 -0.248 -0.712 0.000
H 1.272 -2.188 0.024 0.000 0.000 0.000 -2.001 1.815 -1.706 0.000
H 0.352 0.644 -2.246 0.000 0.000 0.000 -0.012 0.025 -0.020 0.000
H -0.781 3.105 -0.855 0.000 0.000 0.000 0.011 -0.009 -0.001 0.000
H 0.364 3.127 -2.205 0.000 0.000 0.000 -0.005 -0.020 0.021 0.000
H 0.856 2.470 -0.641 0.000 0.000 0.000 -0.001 0.001 0.005 0.000
H -2.468 1.826 -2.304 0.000 0.000 0.000 -0.006 0.004 0.010 0.000
H -1.314 1.892 -3.645 0.000 0.000 0.000 -0.005 0.001 0.002 0.000
H -1.982 0.344 -3.120 0.000 0.000 0.000 0.004 -0.001 0.000 0.000
H 0.613 1.756 3.384 0.000 0.000 0.000 0.003 -0.028 0.007 0.000
H -0.326 2.152 1.947 0.000 0.000 0.000 0.012 0.001 0.003 0.000
H 1.427 1.949 1.833 0.000 0.000 0.000 0.020 0.011 -0.008 0.000
H 2.680 -0.890 1.958 0.000 0.000 0.000 0.001 -0.012 -0.011 0.000
H 1.984 -1.035 3.571 0.000 0.000 0.000 -0.011 0.020 0.011 0.000
H 1.667 -2.278 2.370 0.000 0.000 0.000 0.003 0.018 -0.020 0.000
H -1.115 -0.715 3.972 0.000 0.000 0.000 0.017 -0.002 -0.030 0.000
H -1.380 -1.931 2.717 0.000 0.000 0.000 0.003 -0.010 0.002 0.000
H -2.114 -0.334 2.558 0.000 0.000 0.000 -0.006 -0.003 0.001 0.000

Sum of the work: 1.099 eV. Energy above the relaxed shape: 1.238 eV